## Computed reaction enthalpies from bond strengths (isolated molecules, 298.15 K, bond dissociation enthalpies in kcal/mol, machine-learned potential, ±0.6 kcal/mol)

C#CCC(O)=CC(=O)CP(C)C + C -> C#CCC(O)=CC(C)=O + CP(C)C
Broken: C-C in C#CCC(O)=CC(=O)CP(C)C 85.3, C-H in C 104.7
Formed: C-C in C#CCC(O)=CC(C)=O 89.4, C-H in CP(C)C 97.4
ΔH = 190.0 - 186.8 = 3.2 kcal/mol